Deprotonation enthalpies, calculated (gas phase, 298.15 K, machine-learned potential, ±2 kJ/mol):

CN(C)c1cnc(N)cn1

| ion formed | atom | deprotonation enthalpy (kJ/mol) |
| --- | --- | --- |
| CN(C)c1cnc([NH-])cn1 | N | 1499.4 |

CN(C)c1cnc(S(C)(=O)=O)cn1

| ion formed | atom | deprotonation enthalpy (kJ/mol) |
| --- | --- | --- |
| [CH2-]S(=O)(=O)c1cnc(N(C)C)cn1 | C | 1524.5 |